Reaction energies, computed (gas phase, 298.15 K, ±4 kJ/mol)

{"reaction": "CC(C)c1csc(C(F)(F)F)n1 + O[N+](=O)[O-] (nitric acid) ⇌ CC(C)c1nc(C(F)(F)F)sc1[N+](=O)[O-] + O (water)", "type": "nitration of the aromatic ring with nitric acid", "delta_h_kj_per_mol": -94.9, "gibbs_energy_of_reaction_kj_per_mol": -88.4, "log10_k": 15.5}